Calculated conformers (gas phase, atoms numbered as in the SMILES, hydrogens last, ±0.4 kJ/mol):

COc1ccc(C2=NCCO2)cc1:

| conformer | shape | energy above the lowest (kJ/mol) |
| --- | --- | --- |
| 1 | C1-O2-C3-C4 -180°; C5-C6-C7-N8 2° | 0.0 |
| 2 | C1-O2-C3-C4 0°; C5-C6-C7-N8 0° | 0.4 |

CS(=O)(=O)C1=NCCO1:

| conformer | shape | energy above the lowest (kJ/mol) |
| --- | --- | --- |
| 1 | C1-S2-C5-N6 2° | 0.0 |
| 2 | C1-S2-C5-N6 133° | 9.7 |

C[S@](=O)C1=NCCO1:

| conformer | shape | energy above the lowest (kJ/mol) |
| --- | --- | --- |
| 1 | C1-S2-C4-N5 -21° | 0.0 |
| 2 | C1-S2-C4-N5 119° | 3.9 |

OB(O)C1=NCCO1:

| conformer | shape | energy above the lowest (kJ/mol) |
| --- | --- | --- |
| 1 | H9-O1-B2-O3 180°; O1-B2-O3-H10 180°; O1-B2-C4-N5 -180° | 0.0 |
| 2 | H9-O1-B2-O3 0°; O1-B2-O3-H10 180°; O1-B2-C4-N5 180° | 0.8 |
| 3 | H9-O1-B2-O3 180°; O1-B2-O3-H10 0°; O1-B2-C4-N5 179° | 9.9 |

OCC1=NCCO1:

| conformer | shape | energy above the lowest (kJ/mol) |
| --- | --- | --- |
| 1 | H8-O1-C2-C3 -1°; O1-C2-C3-N4 2°; hydrogen bond O1-H···N4 2.12 Å | 0.0 |
| 2 | H8-O1-C2-C3 52°; O1-C2-C3-N4 132° | 8.8 |
| 3 | H8-O1-C2-C3 -65°; O1-C2-C3-N4 102° | 13.3 |

Br[C@H]1CCC[C@H](Br)O1:

| conformer | shape | energy above the lowest (kJ/mol) |
| --- | --- | --- |
| 1 | Br1 on C2 axial; Br7 on C6 equatorial | 0.0 |
| 2 | differs in other angles | 7.8 |
| 3 | differs in other angles | 20.6 |
| 4 | differs in other angles | 22.1 |